# Computed reaction energies (gas phase, 298.15 K, ±3 kJ/mol)

reaction: type, heat of reaction (kJ/mol), ΔG (kJ/mol), log10 K
Sc1nc(Br)cc(CCCl)n1 + hydrogen chloride (Cl) → CCc1cc(Br)nc(S)n1 + chlorine (ClCl): reverse of the chlorination of a saturated carbon, 118.7, 114.5, -20.1
CCc1nc(S)nc(Br)c1Cl + hydrogen chloride (Cl) → CCc1cc(Br)nc(S)n1 + chlorine (ClCl): reverse of the chlorination of the aromatic ring, 107.3, 104.2, -18.2
CCc1ccc2ccc(Cl)nc2c1 + hydrogen bromide (Br) → CCc1ccc2ccc(Br)nc2c1 + hydrogen chloride (Cl): reverse of the exchange of bromine for chlorine, -2.5, -2.4, 0.4
ClCCc1ccc2ccc(Br)nc2c1 + hydrogen chloride (Cl) → CCc1ccc2ccc(Br)nc2c1 + chlorine (ClCl): reverse of the chlorination of a saturated carbon, 118.5, 116.4, -20.4
C=CC(C)OS(=O)(=O)CCl + hydrogen chloride (Cl) → C=CC(C)OS(C)(=O)=O + chlorine (ClCl): reverse of the chlorination of a saturated carbon, 90.1, 86.9, -15.2
CC(CCO)OS(C)(=O)=O → C=CC(C)OS(C)(=O)=O + water (O): reverse of the addition of water to the C=C bond, 57.3, 6.3, -1.1
O=CC1CCN(C(=O)OCCl)C(=O)C1 + hydrogen chloride (Cl) → COC(=O)N1CCC(C=O)CC1=O + chlorine (ClCl): reverse of the chlorination of a saturated carbon, 114.7, 109.7, -19.2
COC(=O)N1CCC(C(O)O)CC1=O → COC(=O)N1CCC(C=O)CC1=O + water (O): reverse of the hydration of the carbonyl group, 34.8, -14.1, 2.5
COc1ccc(CCC(Cl)Cl)cc1 + hydrogen chloride (Cl) → COc1ccc(CCCCl)cc1 + chlorine (ClCl): reverse of the chlorination of a saturated carbon, 115.4, 111.9, -19.6
COc1ccc(CCCCl)cc1[N+](=O)[O-] + water (O) → COc1ccc(CCCCl)cc1 + nitric acid (O[N+](=O)[O-]): reverse of the nitration of the aromatic ring with nitric acid, 105.4, 99.2, -17.4
CCC1CC(=O)N1 + methanol (CO) → O=C1CC(CCO)N1 + methane (C): reverse of the exchange of groups with methane, -26.8, -17.2, 3.0
O=C1CC(C(Cl)CO)N1 + hydrogen chloride (Cl) → O=C1CC(CCO)N1 + chlorine (ClCl): reverse of the chlorination of a saturated carbon, 128.7, 126.0, -22.1